Calculated positions (Å), a relaxed molecule. Atoms in the order of the SMILES, hydrogens last

C=C(CO/C=C/C(C)(C)C)C(F)(F)F

Bonds of each atom but hydrogen, with their lengths:
C1: C2 1.329, H15 1.078, H16 1.079
C2: C1 1.329, C3 1.499, C11 1.499
C3: C2 1.499, O4 1.406, H17 1.096, H18 1.094
O4: C3 1.406, C5 1.364
C5: O4 1.364, C6 1.335, H19 1.079
C6: C5 1.335, C7 1.509, H20 1.083
C7: C6 1.509, C8 1.531, C9 1.524, C10 1.531
C8: C7 1.531, H21 1.091, H22 1.090, H23 1.090
C9: C7 1.524, H24 1.091, H25 1.091, H26 1.089
C10: C7 1.531, H27 1.091, H28 1.090, H29 1.092
C11: C2 1.499, F12 1.343, F13 1.343, F14 1.330
F12: C11 1.343
F13: C11 1.343
F14: C11 1.330

atom x y z
C1 -2.781 0.606 3.085
C2 -1.459 0.712 3.003
C3 -0.651 0.438 1.771
O4 -1.521 0.057 0.734
C5 -0.930 -0.227 -0.462
C6 0.372 -0.180 -0.752
C7 0.969 -0.505 -2.099
C8 1.966 -1.654 -1.924
C9 -0.081 -0.905 -3.129
C10 1.722 0.729 -2.603
C11 -0.645 1.136 4.188
F12 0.046 2.257 3.924
F13 0.262 0.199 4.511
F14 -1.379 1.368 5.273
H15 -3.297 0.821 4.007
H16 -3.352 0.302 2.222
H17 -0.090 1.335 1.486
H18 0.074 -0.357 1.969
H19 -1.682 -0.507 -1.184
H20 1.088 0.107 0.008
H21 2.733 -1.393 -1.194
H22 2.460 -1.878 -2.870
H23 1.460 -2.555 -1.576
H24 -0.801 -0.103 -3.297
H25 -0.626 -1.798 -2.818
H26 0.403 -1.124 -4.080
H27 1.037 1.564 -2.756
H28 2.482 1.040 -1.886
H29 2.220 0.513 -3.550